Enthalpies of isomers (computed, isolated molecules, 298.15 K)

C16H17N (±0.3 kcal/mol):

isomer	relative enthalpy (kcal/mol)
CCc1cccc(/C=C\c2ccc(N)cc2)c1	2.3
CCc1cccc(/C=C/c2ccc(N)cc2)c1	0.0

C5H8ClNO2 (±0.19 kcal/mol):

isomer	relative enthalpy (kcal/mol)
O=C(O)C/C=N\CCCl	4.0
O=C(O)C/C=N/CCCl	0.0

C16H20N4O4 (±0.3 kcal/mol):

isomer	relative enthalpy (kcal/mol)
CCOc1ccc(NC(=O)c2oncc2/C=N\O)c(C(C)(C)C)n1	0.7
CCOc1ccc(NC(=O)c2oncc2/C=N/O)c(C(C)(C)C)n1	0.0

C14H15N5O4 (±1 kcal/mol):

isomer	relative enthalpy (kcal/mol)
CC(C)(C)c1oc(O)nc1C(=O)c1nc(CO)cc2nn[nH]c12	55.3
COC(=O)c1cncn1C(=O)N(C(N)=O)c1cc(C)cc(N)c1	0.0

C11H12O3S (±0.2 kcal/mol):

isomer	relative enthalpy (kcal/mol)
CS[C@H]1COC(=O)[C@H]1Oc1ccccc1	0.9
CS[C@H]1COC(=O)[C@@H]1Oc1ccccc1	0.0

C10H16N6O2 (±0.3 kcal/mol):

isomer	relative enthalpy (kcal/mol)
CC(C)(CC=O)c1nc(/C=N\O)c(N)c(NN)n1	4.3
CC(C)(CC=O)c1nc(/C=N/O)c(N)c(NN)n1	0.0

C7H10F2O2 (±0.5 kcal/mol):

isomer	relative enthalpy (kcal/mol)
O=C(/C=C/CCO)CC(F)F	11.8
CCCOC(=O)/C=C/C(F)F	2.1
CC/C=C/C(=O)OCC(F)F	0.5
CC(=O)C/C=C(\O)CC(F)F	0.0

C4H6BF3O4 (±0.2 kcal/mol):

isomer	relative enthalpy (kcal/mol)
OB(O)/C=C/[C@H](O)OC(F)(F)F	0.2
OB(O)/C=C\[C@H](O)OC(F)(F)F	0.0